Computed bond lengths and angles of C[Si](C)(C)C1=C[C@@H](c2ccc(N)cc2)C1 (gas phase, atoms numbered as in the SMILES, hydrogens last)

bond: length (Å)
C1-Si2: 1.867
Si2-C3: 1.869
Si2-C4: 1.868
Si2-C5: 1.857
C5=C6: 1.349
C6-C7: 1.515
C7-C8: 1.500
C8:C9: 1.397
C9:C10: 1.386
C10:C11: 1.397
C11-N12: 1.399
C11:C13: 1.394
C13:C14: 1.390
C7-C15: 1.571
C15-C5: 1.531
C14:C8: 1.392

angle: value (degrees)
C1-Si2-C3: 110.4
C1-Si2-C4: 110.6
C1-Si2-C5: 108.3
C3-Si2-C4: 109.3
C3-Si2-C5: 109.0
C4-Si2-C5: 109.3
Si2-C5-C6: 133.5
Si2-C5-C15: 134.3
C6-C5-C15: 92.2
C5-C6-C7: 96.2
C6-C7-C8: 117.7
C6-C7-C15: 84.7
C8-C7-C15: 117.2
C7-C8-C9: 120.9